Molecules relaxed and distorted: computed positions (Å); atoms in the order of the SMILES, hydrogens last

**COc1ccc(CC(=O)/C=C(/O)[S@@](C)=O)cc1**

10.13 eV higher:
atom	x (Å)	y (Å)	z (Å)
C1	-1.40	-3.61	-3.91
O2	-0.76	-3.59	-2.60
C3	-0.21	-2.49	-1.87
C4	0.43	-2.54	-0.82
C5	1.09	-1.65	-0.33
C6	1.24	-0.30	-0.82
C7	1.82	0.74	-0.21
C8	1.04	1.09	1.19
O9	1.51	1.10	2.13
C10	-0.36	1.75	0.77
C11	-0.96	1.76	2.01
O12	-2.30	2.31	1.89
S13	-0.81	1.53	3.69
C14	0.22	3.17	4.07
O15	-1.97	1.71	4.33
C16	0.67	-0.19	-2.12
C17	-0.04	-1.29	-2.78
H18	-1.81	-4.45	-4.02
H19	-0.62	-3.22	-4.55
H20	-2.08	-2.69	-3.96
H21	0.47	-3.68	-0.22
H22	1.48	-1.75	0.76
H23	2.82	0.50	0.20
H24	1.86	1.66	-0.83
H25	-0.61	1.97	-0.20
H26	-2.68	2.28	2.82
H27	1.22	3.11	3.46
H28	0.32	3.16	5.00
H29	-0.52	3.97	3.66
H30	0.72	0.84	-2.68
H31	-0.45	-1.23	-3.79

Relaxed:
atom	x (Å)	y (Å)	z (Å)
C1	-1.31	-3.51	-3.85
O2	-0.70	-3.63	-2.58
C3	-0.10	-2.52	-2.08
C4	0.48	-2.66	-0.82
C5	1.12	-1.59	-0.22
C6	1.19	-0.35	-0.86
C7	1.85	0.82	-0.17
C8	1.08	1.22	1.07
O9	1.58	1.11	2.18
C10	-0.28	1.70	0.87
C11	-1.09	1.89	1.92
O12	-2.34	2.29	1.86
S13	-0.65	1.57	3.68
C14	0.24	3.11	3.95
O15	-2.01	1.80	4.29
C16	0.61	-0.22	-2.11
C17	-0.04	-1.29	-2.73
H18	-1.74	-4.48	-4.07
H19	-0.58	-3.25	-4.62
H20	-2.10	-2.76	-3.83
H21	0.43	-3.63	-0.33
H22	1.56	-1.71	0.76
H23	2.87	0.57	0.14
H24	1.89	1.67	-0.85
H25	-0.66	1.85	-0.13
H26	-2.67	2.25	2.80
H27	1.16	3.11	3.38
H28	0.44	3.15	5.02
H29	-0.42	3.93	3.67
H30	0.65	0.73	-2.63
H31	-0.48	-1.16	-3.71

**N#CCC/C(O)=C\CCO**

Relaxed:
atom	x (Å)	y (Å)	z (Å)
N1	1.62	-1.31	-1.83
C2	0.94	-1.88	-1.08
C3	0.10	-2.55	-0.10
C4	-0.27	-1.61	1.05
C5	-1.16	-0.50	0.60
O6	-2.41	-0.99	0.33
C7	-0.83	0.79	0.43
C8	0.52	1.40	0.62
C9	1.03	2.05	-0.65
O10	0.13	3.11	-0.98
H11	-0.81	-2.90	-0.60
H12	0.63	-3.42	0.27
H13	0.63	-1.22	1.51
H14	-0.81	-2.19	1.81
H15	-2.95	-0.28	-0.02
H16	-1.60	1.46	0.07
H17	1.26	0.65	0.93
H18	0.48	2.16	1.40
H19	2.04	2.45	-0.48
H20	1.08	1.32	-1.45
H21	0.37	3.45	-1.84

0.21 eV higher:
atom	x (Å)	y (Å)	z (Å)
N1	1.60	-1.31	-1.82
C2	0.94	-1.90	-1.11
C3	0.11	-2.58	-0.11
C4	-0.23	-1.64	1.07
C5	-1.14	-0.49	0.62
O6	-2.42	-1.01	0.31
C7	-0.81	0.79	0.44
C8	0.49	1.44	0.63
C9	1.03	2.05	-0.64
O10	0.13	3.10	-1.00
H11	-0.84	-2.87	-0.62
H12	0.64	-3.48	0.26
H13	0.65	-1.19	1.54
H14	-0.79	-2.18	1.79
H15	-2.93	-0.26	-0.02
H16	-1.62	1.48	0.08
H17	1.22	0.64	0.91
H18	0.43	2.17	1.40
H19	2.03	2.45	-0.48
H20	1.08	1.32	-1.46
H21	0.37	3.47	-1.84